## Isomers, computed (isolated molecules, 298.15 K)

### C2H4N2 (±0.009 eV)

isomer: enthalpy above the lowest of these (eV)
N#CCN: 0.000
CN=C=N: 0.390
[C-]#[N+]CN: 0.844
CC=[N+]=[N-]: 1.333
N[C@H]1C=N1: 1.635

### C8H6F3N3O3 (±0.03 eV)

NC(=O)[C@H](OC(F)(F)F)C(=O)c1cccnn1: 0.000
O=C(Nc1ccc(C(F)(F)F)cc1)N[N+](=O)[O-]: 1.611